## Reaction thermochemistry (calculated, gas phase, 298.15 K, ±0.6 kcal/mol)

reaction                                         reaction enthalpy (kcal/mol)  Gibbs energy of reaction (kcal/mol)
CSc1cnc(Br)nc1 + OO -> CS(=O)c1cnc(Br)nc1 + O    -48.3                         -47.0
N#CCCC(CS)C(F)(F)F + O -> NC(=O)CCC(CS)C(F)(F)F  -19.2                         -7.0
OCCSc1nnsn1 + ClCl -> OCC(Cl)Sc1nnsn1 + Cl       -26.0                         -25.3